**Tautomeric equilibria, computed (isolated molecules, 298.15 K, machine-learned potential, ±0.4 kcal/mol)**

tautomer A,tautomer B,ΔH (A to B) (kcal/mol),ΔG (A to B) (kcal/mol),B at equilibrium (%)
N=C(O)C1CC1CN,NCC1CC1C(N)=O,-13.3,-14.1,>99
NCC1CC1=C(N)O,NCC1CC1C(N)=O,-31.3,-32.6,>99